## Calculated geometry (gas phase, Å, at the energy minimum)

### C=C[C@@H]1CCC[C@H](SC)C[C@H](B(O)O)S1, C10H19BO2S2

Rotational constants (GHz): 0.513, 0.375, 0.232

34
C=C[C@@H]1CCC[C@H](SC)C[C@H](B(O)O)S1 C10H19BO2S2
O 3.401 -1.509 -1.640
H 2.805 -2.196 -1.321
S -0.337 3.378 0.667
C -2.193 0.108 0.893
H 0.991 -3.329 1.608
H -3.277 0.157 0.778
H -0.763 5.112 -0.867
H 0.641 1.398 -1.698
H -1.976 -3.976 1.183
H -0.623 -5.111 1.713
S 0.550 -1.495 -0.652
C 1.628 -0.047 -0.434
H 1.981 -0.092 0.604
C -1.814 -1.371 0.856
H -1.401 0.436 -1.085
H -1.981 0.517 1.885
C -0.189 1.604 0.287
H -2.319 -1.858 1.693
C 0.976 1.317 -0.661
H -2.209 -1.826 -0.055
H 4.401 0.581 -2.237
O 3.616 0.823 -1.740
C -0.047 -3.122 1.374
H -2.221 1.819 -0.392
H 0.284 3.895 -1.612
C -0.327 -1.706 0.955
H 0.073 1.202 1.269
H 1.754 2.069 -0.519
C -0.592 4.045 -0.986
C -0.933 -4.117 1.425
H -1.466 3.601 -1.460
B 2.930 -0.274 -1.323
H 0.173 -1.033 1.655
C -1.537 1.001 -0.162

### Nc1ccc(CSCc2ccccc2)cc1, C14H15NS

Rotational constants (GHz): 0.820, 0.298, 0.239

31
Nc1ccc(CSCc2ccccc2)cc1 C14H15NS
H 3.084 -3.404 -2.395
C -0.441 2.174 -0.128
C 3.357 -0.535 -0.860
H -5.011 -0.536 0.738
C -3.813 1.158 1.300
H -1.300 -0.075 -1.353
H 1.056 -2.999 -1.147
H 0.142 1.681 -0.906
H 1.479 0.672 2.665
C -4.094 0.010 0.564
N 3.343 -2.432 -2.376
H -4.514 1.507 2.046
H -0.017 -1.654 0.613
S 0.595 2.377 1.344
H -0.645 3.194 -0.456
C 1.538 -2.099 -0.788
C 1.526 -0.170 0.683
C 0.863 0.634 1.766
C -1.719 1.422 0.121
H 4.303 -0.213 -1.278
H -3.398 -1.322 -0.968
C -3.189 -0.431 -0.393
H 3.217 1.131 0.473
C -2.634 1.857 1.082
C 2.747 0.218 0.130
H 4.341 -2.322 -2.444
H -2.406 2.738 1.667
C 2.760 -1.707 -1.332
H -0.093 0.187 2.037
C -2.008 0.273 -0.612
C 0.934 -1.336 0.206

### O=C(O)NN/C=C/[C@@H]1CCCCS1, C8H14N2O2S

Rotational constants (GHz): 1.556, 0.287, 0.268

27
O=C(O)NN/C=C/[C@@H]1CCCCS1 C8H14N2O2S
H 0.186 0.373 -2.130
C -2.008 -3.224 1.824
H -1.557 0.777 1.983
H -0.870 1.670 -1.577
H 0.977 2.607 -2.889
H 1.087 3.149 -1.226
C 2.602 1.733 -1.782
H -0.823 -1.144 -0.295
H 0.197 1.610 0.654
H 3.305 2.503 -2.108
C 1.179 2.270 -1.872
C 0.273 0.756 -0.026
C -0.768 -0.257 0.323
S 1.898 -0.023 0.251
H 2.886 2.158 0.315
N -2.615 -2.219 1.134
H -1.748 -5.061 1.732
H 2.717 0.878 -2.451
H -2.768 -1.029 2.702
H -3.346 -2.453 0.487
O -2.207 -4.404 1.199
C -1.603 -0.099 1.349
N -2.669 -0.952 1.698
O -1.383 -3.087 2.846
H 3.972 0.920 -0.309
C 2.956 1.308 -0.366
C 0.129 1.240 -1.467

### C[C@@H]1CN(S(C)(=O)=O)CCO1, C6H13NO3S

Rotational constants (GHz): 1.868, 0.656, 0.561

24
C[C@@H]1CN(S(C)(=O)=O)CCO1 C6H13NO3S
C 0.461 0.103 0.732
C -0.567 1.510 -1.480
H -0.793 -3.945 0.245
H 2.019 1.907 2.144
N -0.780 -0.309 0.079
H -0.308 -2.933 -1.139
O -2.680 -1.858 -0.159
H 0.616 -2.866 0.398
H 2.107 3.130 0.868
S -1.445 -1.730 0.543
C -0.811 0.021 -1.345
H -0.172 2.125 0.978
O -1.392 -1.766 1.969
H 0.382 -0.115 1.794
H 1.324 -0.431 0.311
H 2.805 1.531 0.601
H -0.029 -0.521 -1.891
C -0.363 -2.993 -0.055
C 1.981 2.069 1.067
H -1.391 2.058 -1.011
H -0.502 1.789 -2.530
C 0.664 1.593 0.508
O 0.661 1.880 -0.884
H -1.786 -0.247 -1.744

### 2-methoxyfuran, COc1ccco1, C5H6O2

Rotational constants (GHz): 7.667, 2.133, 1.687

13
COc1ccco1 C5H6O2
H 2.904 -0.470 0.557
C 0.852 0.320 0.049
C 1.849 -0.641 0.438
C 1.205 -1.812 0.632
O -0.139 -1.662 0.393
O -1.587 -0.072 -0.217
H -2.835 1.405 -0.772
H -1.459 1.948 0.219
C -0.316 -0.376 0.048
H -1.210 1.515 -1.492
H 0.991 1.357 -0.189
H 1.517 -2.797 0.921
C -1.774 1.285 -0.587

### CC(=O)Nc1cccc2scnc12, C9H8N2OS

Rotational constants (GHz): 1.501, 0.465, 0.356

21
CC(=O)Nc1cccc2scnc12 C9H8N2OS
C 0.394 1.587 -2.164
C 0.098 0.057 -0.316
C -0.255 1.164 0.480
C 0.367 -2.409 -0.202
H 0.890 -4.339 0.507
H -1.171 2.416 3.305
C -0.276 2.453 -0.062
S -0.750 3.566 1.174
C -0.875 2.240 2.283
N -0.599 1.064 1.816
H 0.033 3.681 -1.821
H -0.820 -3.941 0.672
O 0.704 -2.582 -1.356
H -0.182 -1.129 1.300
H 0.347 -3.248 1.803
C 0.423 0.282 -1.645
N 0.084 -1.179 0.329
C 0.049 2.687 -1.400
H 0.652 1.730 -3.204
H 0.695 -0.550 -2.271
C 0.192 -3.551 0.770